# Conformers, calculated (isolated molecules, atoms numbered as in the SMILES, hydrogens last, machine-learned potential, ±0.4 kJ/mol)

## CCc1ccccc1CCc1csc2ccncc12

conformer: shape | relative energy (kJ/mol)
1: C1-C2-C3-C4 -94°; C7-C8-C9-C10 -80°; C8-C9-C10-C11 -69°; C9-C10-C11-C12 -93° | 0.0
2: C1-C2-C3-C4 -91°; C7-C8-C9-C10 -93°; C8-C9-C10-C11 64°; C9-C10-C11-C12 -101° | 1.9
3: C1-C2-C3-C4 -91°; C7-C8-C9-C10 -93°; C8-C9-C10-C11 60°; C9-C10-C11-C12 -102° | 2.0
4: C1-C2-C3-C4 91°; C7-C8-C9-C10 -59°; C8-C9-C10-C11 -66°; C9-C10-C11-C12 87° | 3.5
5: C1-C2-C3-C4 -93°; C7-C8-C9-C10 -92°; C8-C9-C10-C11 179°; C9-C10-C11-C12 -106° | 4.3

## OC[C@H](OC(F)(F)F)[C@@H](Oc1c[nH]cn1)c1cn[nH]c1S

1: H22-O1-C2-C3 -84°; O1-C2-C3-O4 -179°; C2-C3-O4-C5 107°; C3-O4-C5-F6 -60°; C2-C3-C9-O10 57°; hydrogen bond O1-H···N15 1.94 Å | 0.0
2: H22-O1-C2-C3 -64°; O1-C2-C3-O4 61°; C2-C3-O4-C5 108°; C3-O4-C5-F6 62°; C2-C3-C9-O10 -178° | 11.5
3: H22-O1-C2-C3 55°; O1-C2-C3-O4 -51°; C2-C3-O4-C5 -82°; C3-O4-C5-F6 166°; C2-C3-C9-O10 -174° | 18.4
4: H22-O1-C2-C3 -82°; O1-C2-C3-O4 85°; C2-C3-O4-C5 -61°; C3-O4-C5-F6 -173°; C2-C3-C9-O10 178° | 20.6
5: H22-O1-C2-C3 71°; O1-C2-C3-O4 46°; C2-C3-O4-C5 126°; C3-O4-C5-F6 177°; C2-C3-C9-O10 -67° | 24.2